Computed conformers (isolated molecules, atoms numbered as in the SMILES, hydrogens last, from a machine-learned potential, ±0.4 kJ/mol)

Nc1cccc(OP(=O)(O)O)c1:

conformer: shape | energy above the lowest (kJ/mol)
- 1: H13-N1-C2-C3 158°; C5-C6-O7-P8 133°; C6-O7-P8-O9 63°; O7-P8-O10-H18 -113°; O7-P8-O11-H19 146° | 0.00
- 2: H13-N1-C2-C3 157°; C5-C6-O7-P8 -51°; C6-O7-P8-O9 62°; O7-P8-O10-H18 -111°; O7-P8-O11-H19 147° | 1.08

O=P(O)(O)Oc1cccc(-c2ccccc2)c1:

- 1: O1-P2-O3-H18 -19°; O1-P2-O4-H19 -19°; O1-P2-O5-C6 -59°; P2-O5-C6-C7 -120°; C9-C10-C11-C12 -36° | 0.00
- 2: O1-P2-O3-H18 -17°; O1-P2-O4-H19 -14°; O1-P2-O5-C6 -62°; P2-O5-C6-C7 60°; C9-C10-C11-C12 -142° | 1.30
- 3: O1-P2-O3-H18 -175°; O1-P2-O4-H19 -11°; O1-P2-O5-C6 -57°; P2-O5-C6-C7 -120°; C9-C10-C11-C12 -36° | 3.31